Calculated bond dissociation enthalpies (gas phase, 298.15 K, ±0.02 eV):

C=NCOc1ccccc1:

| bond | radicals formed | bond dissociation enthalpy (eV) |
| --- | --- | --- |
| C-N | C=[N] + [CH2]Oc1ccccc1 | 3.229 |
| C-O | [CH2]N=C + phenoxy radical, [O]c1ccccc1 | 2.502 |
| C-O | C=NC[O] + phenyl radical, [c]1ccccc1 | 4.383 |
| C-H | [CH]=NCOc1ccccc1 + hydrogen atom, [H] | 4.305 |
| C-H | C=N[CH]Oc1ccccc1 + hydrogen atom, [H] | 3.575 |
| C-H | C=NCOc1[c]cccc1 + hydrogen atom, [H] | 4.896 |
| C-H | C=NCOc1c[c]ccc1 + hydrogen atom, [H] | 4.884 |
| C-H | C=NCOc1cc[c]cc1 + hydrogen atom, [H] | 4.930 |

C=NCP(C)C:

| bond | radicals formed | bond dissociation enthalpy (eV) |
| --- | --- | --- |
| C-N | C=[N] + [CH2]P(C)C | 2.964 |
| C-P | [CH2]N=C + C[P]C | 2.643 |
| C-P | C=NC[P]C + methyl radical, [CH3] | 3.270 |
| C-H | [CH]=NCP(C)C + hydrogen atom, [H] | 4.275 |
| C-H | C=N[CH]P(C)C + hydrogen atom, [H] | 3.708 |
| C-H | [CH2]P(C)CN=C + hydrogen atom, [H] | 4.278 |

C=NC[N+](=O)[O-]:

| bond | radicals formed | bond dissociation enthalpy (eV) |
| --- | --- | --- |
| C-N | C=[N] + [CH2][N+](=O)[O-] | 3.072 |
| C-H | [CH]=NC[N+](=O)[O-] + hydrogen atom, [H] | 4.268 |
| C-H | C=N[CH][N+](=O)[O-] + hydrogen atom, [H] | 3.728 |
| C-N | [CH2]N=C + O=[N+][O-] | 2.000 |

C=NC[Si](C)(C)C:

| bond | radicals formed | bond dissociation enthalpy (eV) |
| --- | --- | --- |
| C-N | C=[N] + [CH2][Si](C)(C)C | 3.054 |
| C-Si | [CH2]N=C + C[Si](C)C | 3.376 |
| C-Si | C=NC[Si](C)C + methyl radical, [CH3] | 4.019 |
| C-H | [CH]=NC[Si](C)(C)C + hydrogen atom, [H] | 4.206 |
| C-H | C=N[CH][Si](C)(C)C + hydrogen atom, [H] | 3.788 |
| C-H | [CH2][Si](C)(C)CN=C + hydrogen atom, [H] | 4.387 |

C=NCc1ccc(C#N)cc1:

| bond | radicals formed | bond dissociation enthalpy (eV) |
| --- | --- | --- |
| C-N | C=[N] + [CH2]c1ccc(C#N)cc1 | 2.597 |
| C-C | [CH2]N=C + N#Cc1cc[c]cc1 | 3.931 |
| C-C | C=NCc1cc[c]cc1 + [C]#N | 5.823 |
| C-H | [CH]=NCc1ccc(C#N)cc1 + hydrogen atom, [H] | 4.233 |
| C-H | C=N[CH]c1ccc(C#N)cc1 + hydrogen atom, [H] | 3.333 |
| C-H | C=NCc1[c]cc(C#N)cc1 + hydrogen atom, [H] | 4.905 |
| C-H | C=NCc1c[c]c(C#N)cc1 + hydrogen atom, [H] | 4.953 |

C=NCc1ccc(C(F)(F)F)cc1:

| bond | radicals formed | bond dissociation enthalpy (eV) |
| --- | --- | --- |
| C-N | C=[N] + [CH2]c1ccc(C(F)(F)F)cc1 | 2.625 |
| C-C | [CH2]N=C + FC(F)(F)c1cc[c]cc1 | 3.922 |
| C-C | C=NCc1cc[c]cc1 + F[C](F)F | 4.813 |
| C-F | C=NCc1ccc([C](F)F)cc1 + fluorine atom, [F] | 5.187 |
| C-H | [CH]=NCc1ccc(C(F)(F)F)cc1 + hydrogen atom, [H] | 4.230 |
| C-H | C=N[CH]c1ccc(C(F)(F)F)cc1 + hydrogen atom, [H] | 3.350 |
| C-H | C=NCc1[c]cc(C(F)(F)F)cc1 + hydrogen atom, [H] | 4.903 |
| C-H | C=NCc1c[c]c(C(F)(F)F)cc1 + hydrogen atom, [H] | 4.939 |